Bond dissociation enthalpies of CC(C)c1ccc2cc(O)oc2c1, computed (isolated molecules, 298.15 K, machine-learned potential, ±2 kJ/mol)

| bond | radicals formed | bond dissociation enthalpy (kJ/mol) |
| --- | --- | --- |
| O-H | CC(C)c1ccc2cc([O])oc2c1 + [H] (hydrogen atom) | 281 |
| C-C | [CH3] (methyl radical) + C[CH]c1ccc2cc(O)oc2c1 | 316 |
| C-H | C[C](C)c1ccc2cc(O)oc2c1 + [H] (hydrogen atom) | 360 |
| C-C | C[CH]C (isopropyl radical) + Oc1cc2cc[c]cc2o1 | 423 |
| C-H | [CH2]C(C)c1ccc2cc(O)oc2c1 + [H] (hydrogen atom) | 424 |
| C-H | CC(C)c1[c]cc2cc(O)oc2c1 + [H] (hydrogen atom) | 470 |
| C-H | CC(C)c1c[c]c2cc(O)oc2c1 + [H] (hydrogen atom) | 474 |
| C-H | CC(C)c1[c]c2oc(O)cc2cc1 + [H] (hydrogen atom) | 478 |
| C-O | CC(C)c1ccc2c[c]oc2c1 + [OH] (hydroxyl radical) | 499 |
| C-H | CC(C)c1ccc2[c]c(O)oc2c1 + [H] (hydrogen atom) | 509 |